Conformers of N[C@]12CCCCC[C@@]1(COc1cncnn1)[C@H](F)NCN2, calculated (isolated molecules, atoms numbered as in the SMILES, hydrogens last, ±0.4 kJ/mol)

conformer: shape | relative energy (kJ/mol)
1: H22-N1-C2-C3 -55°; C7-C8-C9-O10 54°; C8-C9-O10-C11 -179°; C9-O10-C11-C12 -178°; N1 on C2 axial; C3 on C2 equatorial; C7 on C8 axial; C9 on C8 equatorial; F18 on C17 axial | 0.00
2: H22-N1-C2-C3 166°; C7-C8-C9-O10 55°; C8-C9-O10-C11 -180°; C9-O10-C11-C12 -179°; N1 on C2 axial; C3 on C2 equatorial; C7 on C8 axial; C9 on C8 equatorial; F18 on C17 axial | 1.05
3: H22-N1-C2-C3 65°; C7-C8-C9-O10 54°; C8-C9-O10-C11 -178°; C9-O10-C11-C12 -178°; N1 on C2 axial; C3 on C2 equatorial; C7 on C8 axial; C9 on C8 equatorial; F18 on C17 axial | 16.72
4: H22-N1-C2-C3 51°; C7-C8-C9-O10 145°; C8-C9-O10-C11 110°; C9-O10-C11-C12 -175°; N1 on C2 axial; C3 on C2 equatorial; C7 on C8 axial; C9 on C8 equatorial; F18 on C17 axial; hydrogen bond N1-H···N16 2.17 Å | 17.12
5: H22-N1-C2-C3 -37°; C7-C8-C9-O10 49°; C8-C9-O10-C11 -179°; C9-O10-C11-C12 -177°; N1 on C2 equatorial; C3 on C2 axial; C7 on C8 equatorial; C9 on C8 axial; F18 on C17 equatorial | 18.69